## Electron affinities of radicals (computed, isolated molecules, 298.15 K, ±0.5 kcal/mol)

radical: anion; electron affinity (kcal/mol)
FC[N]c1cccc(S)c1: FC[N-]c1cccc(S)c1; 53.1
FC[N]c1cccc(Cl)c1: FC[N-]c1cccc(Cl)c1; 55.1
FCNc1cccc([S])c1: FCNc1cccc([S-])c1; 56.2